**Geometry of CC[C@]1(O)[C@](C)(B(O)O)CC[C@H]2NC[C@@H](OC)CC[C@]21B(O)O, C14H29B2NO6 (calculated, isolated molecules, Å, at the energy minimum)**

Rotational constants (GHz): 0.426, 0.206, 0.174

52
C14H29B2NO6
H 0.5903 -1.1645 -2.7931
H 1.8997 2.3818 -0.8949
H 1.8539 1.9976 -3.3717
C 0.9012 -0.1642 1.1562
B 1.3604 -1.4898 -1.0724
C -2.2311 -2.9574 3.4702
H 0.1434 4.3133 -2.8353
H 2.4166 0.3462 -3.1156
C -0.5429 1.9064 1.0121
C -0.8925 -2.9953 1.5078
O 0.1366 4.4051 -0.2846
H -2.6403 2.6421 -0.4838
H 1.9594 -0.4236 1.1951
O -2.0866 -2.5302 2.1343
H 2.4651 0.7702 -0.6403
H -1.4458 -1.0453 -1.2895
C -1.0326 -2.6599 0.0362
H -0.2528 -3.1904 -0.5170
N 0.2784 -0.9244 2.2371
O -0.1244 3.4627 -2.4849
H 0.7939 1.3755 2.6204
H -0.7007 2.9043 1.4215
H -2.5180 0.8973 -0.6380
C 0.3367 0.8448 -1.1409
H -0.8419 -4.0870 1.6252
H -2.1070 -4.0419 3.5521
C 0.3773 -0.4805 -0.3072
B -0.1478 3.3573 -1.1104
H 0.3437 5.2324 -0.7218
C 0.7570 1.3178 1.5330
O 2.3678 -2.1278 -0.3990
H -0.2062 1.3107 -2.9589
C 2.4042 1.3476 -2.6935
O 1.2249 -1.7780 -2.3967
H -2.2101 1.9246 -2.0332
H 1.2293 -2.6704 1.6050
H 0.4476 -2.7790 3.1685
C 0.3388 -2.3751 2.1587
H -1.6912 -0.6615 0.3965
H -0.6875 -0.6436 2.3575
H -1.5154 -2.4721 4.1386
O -0.1712 0.4993 -2.4426
C -2.0749 1.8355 -0.9581
C -1.0163 -1.1636 -0.2957
H -1.9848 -3.0758 -0.2975
C 1.8162 1.3649 -1.2857
H -3.2379 -2.6908 3.7805
C -0.5946 1.9553 -0.5273
H 2.8562 -2.7010 -0.9957
H 3.4320 1.7086 -2.6533
H -1.3763 1.2942 1.3714
H 1.6002 1.8977 1.1609